# Conformers of NS(=O)(=O)CS(=O)(=O)[C@H](Nc1nc[nH]n1)c1ccnnc1, calculated (isolated molecules, atoms numbered as in the SMILES, hydrogens last, ±0.4 kJ/mol)

| conformer | shape | ΔE (kJ/mol) |
| --- | --- | --- |
| 1 | H22-N1-S2-O3 -170°; N1-S2-C5-S6 63°; S2-C5-S6-O7 -174°; C5-S6-C9-N10 178°; S6-C9-N10-C11 90°; hydrogen bond N1-H···O8 2.14 Å | 0.00 |
| 2 | H22-N1-S2-O3 31°; N1-S2-C5-S6 69°; S2-C5-S6-O7 -174°; C5-S6-C9-N10 171°; S6-C9-N10-C11 87° | 4.09 |
| 3 | H22-N1-S2-O3 131°; N1-S2-C5-S6 52°; S2-C5-S6-O7 -74°; C5-S6-C9-N10 -85°; S6-C9-N10-C11 132°; hydrogen bond N1-H···N12 2.02 Å; hydrogen bond N10-H···O7 2.19 Å | 7.08 |
| 4 | H22-N1-S2-O3 -33°; N1-S2-C5-S6 -65°; S2-C5-S6-O7 170°; C5-S6-C9-N10 88°; S6-C9-N10-C11 151°; hydrogen bond N10-H···O4 1.98 Å | 9.14 |
| 5 | H22-N1-S2-O3 -179°; N1-S2-C5-S6 48°; S2-C5-S6-O7 175°; C5-S6-C9-N10 -77°; S6-C9-N10-C11 -60°; hydrogen bond N1-H···N15 2.03 Å; hydrogen bond N10-H···O3 1.97 Å | 11.41 |